Bond lengths and angles of O[C@H](c1ncc[nH]1)[C@H]1OCO[C@H]2CCNC[C@@H]12 (computed, isolated molecules, atoms numbered as in the SMILES, hydrogens last):

bond: length (Å)
O1-C2: 1.406
C2-C3: 1.498
C3:N4: 1.312
N4:C5: 1.379
C5:C6: 1.365
C6:N7: 1.376
C2-C8: 1.524
C8-O9: 1.431
O9-C10: 1.407
C10-O11: 1.389
O11-C12: 1.432
C12-C13: 1.515
C13-C14: 1.519
C14-N15: 1.458
N15-C16: 1.459
C16-C17: 1.525
N7:C3: 1.353
C17-C8: 1.526
C17-C12: 1.531

angle: value (degrees)
O1-C2-C3: 109.2
O1-C2-C8: 109.1
C3-C2-C8: 111.9
C2-C3-N4: 122.8
C2-C3-N7: 125.4
N4-C3-N7: 111.8
C3-N4-C5: 105.3
N4-C5-C6: 110.2
C5-C6-N7: 105.4
C6-N7-C3: 107.2
C2-C8-O9: 106.3
C2-C8-C17: 113.8
O9-C8-C17: 110.7
C8-O9-C10: 110.5